**Computed conformers (gas phase, atoms numbered as in the SMILES, hydrogens last, machine-learned potential, ±0.4 kJ/mol)**

**FC(F)(F)OC=C=CCOc1ccccc1**

conformer: shape | energy above the lowest (kJ/mol)
1: F1-C2-O5-C6 -61°; C2-O5-C6-C7 174°; C7-C8-C9-O10 5°; C8-C9-O10-C11 -76°; C9-O10-C11-C12 0° | 0.0
2: F1-C2-O5-C6 -60°; C2-O5-C6-C7 -172°; C7-C8-C9-O10 133°; C8-C9-O10-C11 176°; C9-O10-C11-C12 4° | 0.9
3: F1-C2-O5-C6 60°; C2-O5-C6-C7 -179°; C7-C8-C9-O10 130°; C8-C9-O10-C11 178°; C9-O10-C11-C12 -179° | 1.6
4: F1-C2-O5-C6 -180°; C2-O5-C6-C7 161°; C7-C8-C9-O10 0°; C8-C9-O10-C11 179°; C9-O10-C11-C12 2° | 2.5
5: F1-C2-O5-C6 -179°; C2-O5-C6-C7 -179°; C7-C8-C9-O10 -2°; C8-C9-O10-C11 -180°; C9-O10-C11-C12 179° | 2.7

**Cc1ccc(/C=C/C=C/C=C/CC(=O)O)cc1**

1: C4-C5-C6-C7 179°; C6-C7-C8-C9 -180°; C8-C9-C10-C11 180°; C10-C11-C12-C13 -131°; C11-C12-C13-O14 -12° | 0.0
2: C4-C5-C6-C7 2°; C6-C7-C8-C9 -179°; C8-C9-C10-C11 180°; C10-C11-C12-C13 6°; C11-C12-C13-O14 30° | 7.4
3: C4-C5-C6-C7 -174°; C6-C7-C8-C9 -180°; C8-C9-C10-C11 -25°; C10-C11-C12-C13 -126°; C11-C12-C13-O14 -15° | 13.0
4: C4-C5-C6-C7 -175°; C6-C7-C8-C9 -180°; C8-C9-C10-C11 180°; C10-C11-C12-C13 -106°; C11-C12-C13-O14 -150° | 13.1
5: C4-C5-C6-C7 -168°; C6-C7-C8-C9 25°; C8-C9-C10-C11 180°; C10-C11-C12-C13 -130°; C11-C12-C13-O14 -10° | 14.0